Relaxed molecules, calculated positions (Å). Atoms in the order of the SMILES, hydrogens last

# COC(=O)/C=C\C=C/OC(F)(F)F

{"atoms": ["C", "O", "C", "O", "C", "C", "C", "C", "O", "C", "F", "F", "F", "H", "H", "H", "H", "H", "H", "H"],
 "positions": [[-2.937, 0.399, -3.349], [-2.678, -0.283, -2.118], [-1.52, 0.062, -1.527], [-0.762, 0.879, -1.996], [-1.347, -0.695, -0.273], [-0.293, -0.578, 0.556], [0.847, 0.296, 0.377], [1.86, 0.358, 1.245], [1.862, -0.434, 2.379], [2.931, -0.293, 3.189], [3.045, 0.95, 3.656], [2.782, -1.116, 4.205], [4.073, -0.582, 2.565], [-3.888, 0.015, -3.7], [-2.149, 0.193, -4.068], [-2.992, 1.471, -3.181], [-2.143, -1.383, -0.032], [-0.292, -1.196, 1.446], [0.892, 0.93, -0.492], [2.714, 1.005, 1.122]]}

Angles: C1–O2–C3 114°, O2–C3–O4 123°, O2–C3–C5 110°, O4–C3–C5 127°, C3–C5–C6 125°, C5–C6–C7 126°, C6–C7–C8 123°, C7–C8–O9 120°, C8–O9–C10 116°, O9–C10–F11 112°, O9–C10–F12 108°, O9–C10–F13 112°, F11–C10–F12 109°, F11–C10–F13 107°, F12–C10–F13 109°

# Cc1cc(C#N)n[nH]1

{"atoms": ["C", "C", "C", "C", "C", "N", "N", "N", "H", "H", "H", "H", "H"],
 "positions": [[0.718, 1.089, 1.639], [0.223, 0.397, 0.418], [-0.263, -0.874, 0.216], [-0.563, -0.924, -1.163], [-1.096, -2.03, -1.892], [-1.528, -2.952, -2.442], [-0.289, 0.223, -1.779], [0.183, 1.0, -0.797], [0.123, 1.975, 1.86], [0.653, 0.418, 2.49], [1.758, 1.394, 1.526], [-0.384, -1.653, 0.945], [0.464, 1.937, -1.022]]}

Angles: C1–C2–C3 132°, C1–C2–N8 123°, C3–C2–N8 106°, C2–C3–C4 105°, C3–C4–C5 127°, C3–C4–N7 112°, C5–C4–N7 121°, C4–C5–N6 178°, C4–N7–N8 103°, C2–N8–N7 114°

# C=C[C@H](S)OC(=O)CN

{"atoms": ["C", "C", "C", "S", "O", "C", "O", "C", "N", "H", "H", "H", "H", "H", "H", "H", "H", "H"],
 "positions": [[-2.684, -0.326, 1.328], [-2.108, 0.868, 1.212], [-0.839, 1.131, 0.471], [-1.206, 2.243, -0.916], [-0.289, -0.112, 0.034], [1.005, -0.08, -0.334], [1.694, 0.907, -0.285], [1.457, -1.44, -0.819], [2.858, -1.538, -1.157], [-3.605, -0.434, 1.881], [-2.252, -1.207, 0.879], [-2.553, 1.746, 1.658], [-0.108, 1.632, 1.103], [0.063, 2.627, -1.103], [0.846, -1.689, -1.688], [1.204, -2.17, -0.052], [3.423, -1.312, -0.351], [3.09, -0.848, -1.859]]}

Angles: C1–C2–C3 125°, C2–C3–S4 108°, C2–C3–O5 109°, S4–C3–O5 112°, C3–O5–C6 116°, O5–C6–O7 124°, O5–C6–C8 111°, O7–C6–C8 125°, C6–C8–N9 115°

# COc1ccc([C@H]2CC[C@H](F)C2=O)cc1

{"atoms": ["C", "O", "C", "C", "C", "C", "C", "C", "C", "C", "F", "C", "O", "C", "C", "H", "H", "H", "H", "H", "H", "H", "H", "H", "H", "H", "H", "H"],
 "positions": [[2.804, -3.933, 1.098], [3.05, -2.72, 0.415], [2.042, -1.81, 0.396], [0.804, -1.988, 1.009], [-0.156, -0.982, 0.933], [0.088, 0.205, 0.246], [-0.96, 1.287, 0.194], [-0.686, 2.5, -0.703], [-2.071, 3.108, -0.942], [-2.91, 1.877, -1.215], [-4.258, 2.062, -1.038], [-2.352, 0.828, -0.251], [-2.95, -0.148, 0.115], [1.338, 0.366, -0.359], [2.304, -0.625, -0.289], [1.972, -4.478, 0.65], [2.591, -3.756, 2.155], [3.712, -4.518, 1.005], [0.573, -2.895, 1.546], [-1.114, -1.134, 1.408], [-1.13, 1.659, 1.212], [-0.265, 2.172, -1.656], [0.013, 3.204, -0.258], [-2.095, 3.829, -1.754], [-2.441, 3.592, -0.036], [-2.749, 1.517, -2.236], [1.573, 1.279, -0.89], [3.27, -0.496, -0.756]]}

Angles: C1–O2–C3 117°, O2–C3–C4 125°, O2–C3–C15 116°, C4–C3–C15 119°, C3–C4–C5 120°, C4–C5–C6 121°, C5–C6–C7 120°, C5–C6–C14 118°, C7–C6–C14 122°, C6–C7–C8 118°, C6–C7–C12 115°, C8–C7–C12 103°, C7–C8–C9 104°, C8–C9–C10 102°, C9–C10–F11 114°, C9–C10–C12 104°, F11–C10–C12 112°, C7–C12–C10 108°, C7–C12–O13 127°, C10–C12–O13 125°, C6–C14–C15 121°, C3–C15–C14 120°